Computed bond lengths and angles (gas phase, atoms numbered as in the SMILES, hydrogens last):

C[Si](C)(C)[C@H]1C(=O)OC[C@H]1[Si](C)(C)C

bond	length (Å)
C1-Si2	1.862
Si2-C3	1.870
Si2-C4	1.868
Si2-C5	1.912
C5-C6	1.514
C6=O7	1.199
C6-O8	1.359
O8-C9	1.438
C9-C10	1.526
C10-Si11	1.888
Si11-C12	1.871
Si11-C13	1.866
Si11-C14	1.871
C10-C5	1.545

angle	value (degrees)
C1-Si2-C3	107.4
C1-Si2-C4	109.3
C1-Si2-C5	107.3
C3-Si2-C4	111.6
C3-Si2-C5	110.7
C4-Si2-C5	110.4
Si2-C5-C6	107.3
Si2-C5-C10	122.6
C6-C5-C10	101.6
C5-C6-O7	128.6
C5-C6-O8	109.9
O7-C6-O8	121.5
C6-O8-C9	110.0
O8-C9-C10	105.6

COC[C@](N)(C#N)CNC(C)=O

bond	length (Å)
C1-O2	1.415
O2-C3	1.404
C3-C4	1.529
C4-N5	1.453
C4-C6	1.476
C6#N7	1.157
C4-C8	1.547
C8-N9	1.442
N9-C10	1.362
C10-C11	1.508
C10=O12	1.219

angle	value (degrees)
C1-O2-C3	112.1
O2-C3-C4	106.5
C3-C4-N5	108.0
C3-C4-C6	108.4
C3-C4-C8	110.2
N5-C4-C6	109.1
N5-C4-C8	113.3
C6-C4-C8	107.7
C4-C6-N7	175.8
C4-C8-N9	113.8
C8-N9-C10	122.6
N9-C10-C11	115.3
N9-C10-O12	122.4
C11-C10-O12	122.3

O=C(N[C@]12CC[C@H]1CCCN2)c1cc[nH]c1

bond	length (Å)
O1=C2	1.225
C2-N3	1.362
N3-C4	1.457
C4-C5	1.543
C5-C6	1.548
C6-C7	1.548
C7-C8	1.519
C8-C9	1.527
C9-C10	1.520
C10-N11	1.456
C2-C12	1.475
C12:C13	1.423
C13:C14	1.369
C14:N15	1.373
N15:C16	1.363
C7-C4	1.543
C16:C12	1.380
N11-C4	1.442

angle	value (degrees)
O1-C2-N3	121.8
O1-C2-C12	121.5
N3-C2-C12	116.7
C2-N3-C4	121.5
N3-C4-C5	119.0
N3-C4-C7	114.3
N3-C4-N11	113.4
C5-C4-C7	88.4
C5-C4-N11	109.3
C7-C4-N11	109.8
C4-C5-C6	87.5
C5-C6-C7	88.0
C6-C7-C8	123.0
C6-C7-C4	87.5

O=C(N[C@]12CC[C@@H]1CCCN2)c1cc[nH]c1

bond	length (Å)
O1=C2	1.227
C2-N3	1.356
N3-C4	1.471
C4-C5	1.544
C5-C6	1.564
C6-C7	1.546
C7-C8	1.511
C8-C9	1.543
C9-C10	1.537
C10-N11	1.474
C2-C12	1.475
C12:C13	1.428
C13:C14	1.370
C14:N15	1.372
N15:C16	1.361
C7-C4	1.522
C16:C12	1.376
N11-C4	1.437

angle	value (degrees)
O1-C2-N3	121.9
O1-C2-C12	122.0
N3-C2-C12	116.1
C2-N3-C4	120.6
N3-C4-C5	107.4
N3-C4-C7	110.0
N3-C4-N11	113.0
C5-C4-C7	87.2
C5-C4-N11	125.6
C7-C4-N11	110.5
C4-C5-C6	86.9
C5-C6-C7	85.7
C6-C7-C8	135.8
C6-C7-C4	88.3

CCCC(=O)c1cccc(C=O)c1

bond	length (Å)
C1-C2	1.523
C2-C3	1.521
C3-C4	1.513
C4=O5	1.214
C4-C6	1.499
C6:C7	1.401
C7:C8	1.386
C8:C9	1.393
C9:C10	1.391
C10-C11	1.478
C11=O12	1.210
C10:C13	1.396
C13:C6	1.389

angle	value (degrees)
C1-C2-C3	112.5
C2-C3-C4	113.4
C3-C4-O5	121.8
C3-C4-C6	118.3
O5-C4-C6	119.9
C4-C6-C7	118.2
C4-C6-C13	122.3
C7-C6-C13	119.5
C6-C7-C8	120.6
C7-C8-C9	119.7
C8-C9-C10	120.0
C9-C10-C11	119.6
C9-C10-C13	120.2
C11-C10-C13	120.2

CSCC[C@H](S)CC1CC1

bond	length (Å)
C1-S2	1.801
S2-C3	1.808
C3-C4	1.523
C4-C5	1.524
C5-S6	1.821
C5-C7	1.527
C7-C8	1.508
C8-C9	1.501
C9-C10	1.505
C10-C8	1.503

angle	value (degrees)
C1-S2-C3	100.0
S2-C3-C4	114.8
C3-C4-C5	114.6
C4-C5-S6	111.9
C4-C5-C7	112.8
S6-C5-C7	111.2
C5-C7-C8	113.2
C7-C8-C9	119.2
C7-C8-C10	118.5
C9-C8-C10	60.1
C8-C9-C10	60.0
C9-C10-C8	59.9